Bond lengths and angles of NC(=O)c1cc2cccc(Br)c2[nH]1, calculated (isolated molecules, atoms numbered as in the SMILES, hydrogens last):

bond      length (Å)
N1-C2     1.355
C2=O3     1.220
C2-C4     1.476
C4:C5     1.374
C5:C6     1.429
C6:C7     1.403
C7:C8     1.380
C8:C9     1.409
C9:C10    1.378
C10-Br11  1.884
C10:C12   1.394
C12:N13   1.361
N13:C4    1.371
C12:C6    1.415

angle        value (degrees)
N1-C2-O3     123.1
N1-C2-C4     116.3
O3-C2-C4     120.5
C2-C4-C5     133.5
C2-C4-N13    116.9
C5-C4-N13    109.6
C4-C5-C6     106.8
C5-C6-C7     134.3
C5-C6-C12    106.3
C7-C6-C12    119.4
C6-C7-C8     118.8
C7-C8-C9     121.6
C8-C9-C10    120.2
C9-C10-Br11  121.9